Calculated proton affinities (gas phase, 298.15 K, from a machine-learned potential, ±2 kJ/mol)

N#CCC(N)CC(=O)O:

ion formed: atom; proton affinity (kJ/mol)
- N#CCC([NH3+])CC(=O)O: N; 901.9
- [NH+]#CCC(N)CC(=O)O: N; 804.3

N#CCC(N)CC(N)=O:

- N#CCC([NH3+])CC(N)=O: N; 933.3
- N#CCC(N)CC(N)=[OH+]: O; 917.0
- [NH+]#CCC(N)CC(N)=O: N; 832.2

N#CCC(N)CCl:

- N#CCC([NH3+])CCl: N; 871.9
- [NH+]#CCC(N)CCl: N; 808.1

NC(=O)CC(N)CC(F)(F)F:

- NC(=O)CC([NH3+])CC(F)(F)F: N; 942.6

NC(=O)CC(N)CC(N)=O:

- NC(=O)CC([NH3+])CC(N)=O: N; 994.4

NC(=O)CC(N)CC=O:

- NC(=O)CC([NH3+])CC=O: N; 968.4

NC(=O)CC(N)CCO:

- NC(=O)CC([NH3+])CCO: N; 993.9

NC(=O)CC(N)C[N+](=O)[O-]:

- NC(=O)CC([NH3+])C[N+](=O)[O-]: N; 938.5
- NC(=[OH+])CC(N)C[N+](=O)[O-]: O; 910.6

NC(=O)CC(N)Cc1ccccc1:

- NC(=O)CC([NH3+])Cc1ccccc1: N; 981.0

NC(CBr)CBr:

- [NH3+]C(CBr)CBr: N; 897.7

NC(CBr)CC(F)(F)F:

- [NH3+]C(CBr)CC(F)(F)F: N; 889.1

NC(CBr)CC1CC1:

- [NH3+]C(CBr)CC1CC1: N; 931.0